# Enthalpies of homolysis of FC1CCC2CCCNC2C1, calculated (isolated molecules, 298.15 K, from a machine-learned potential, ±0.5 kcal/mol)

{"bond": "C-F", "radicals_formed": "[F] + [CH]1CCC2CCCNC2C1", "enthalpy_of_homolysis_kcal_per_mol": 115.0}
{"bond": "C-H", "radicals_formed": "FC1[CH]C2NCCCC2CC1 + [H]", "enthalpy_of_homolysis_kcal_per_mol": 101.2}
{"bond": "C-H", "radicals_formed": "FC1CCC2C[CH]CNC2C1 + [H]", "enthalpy_of_homolysis_kcal_per_mol": 100.1}
{"bond": "C-H", "radicals_formed": "FC1[CH]CC2CCCNC2C1 + [H]", "enthalpy_of_homolysis_kcal_per_mol": 99.9}
{"bond": "C-H", "radicals_formed": "FC1CCC2[CH]CCNC2C1 + [H]", "enthalpy_of_homolysis_kcal_per_mol": 99.7}
{"bond": "C-H", "radicals_formed": "FC1C[CH]C2CCCNC2C1 + [H]", "enthalpy_of_homolysis_kcal_per_mol": 99.5}
{"bond": "C-H", "radicals_formed": "FC1CC[C]2CCCNC2C1 + [H]", "enthalpy_of_homolysis_kcal_per_mol": 99.0}
{"bond": "C-H", "radicals_formed": "F[C]1CCC2CCCNC2C1 + [H]", "enthalpy_of_homolysis_kcal_per_mol": 98.2}
{"bond": "N-H", "radicals_formed": "FC1CCC2CCC[N]C2C1 + [H]", "enthalpy_of_homolysis_kcal_per_mol": 94.9}
{"bond": "C-H", "radicals_formed": "FC1CCC2CC[CH]NC2C1 + [H]", "enthalpy_of_homolysis_kcal_per_mol": 93.5}
{"bond": "C-H", "radicals_formed": "FC1CCC2CCCN[C]2C1 + [H]", "enthalpy_of_homolysis_kcal_per_mol": 90.7}